Computed hydrogenation of the C=O bond with [H][H] by substituent (gas phase, 298.15 K, ±2 kJ/mol)

| substituent | molecule | product | reaction enthalpy (kJ/mol) |
| --- | --- | --- | --- |
| nitro | C=CCC(=O)C[N+](=O)[O-] | C=CCC(O)C[N+](=O)[O-] | -84.0 |
| chloro | C=CCC(=O)CCl | C=CCC(O)CCl | -79.1 |
| bromo | C=CCC(=O)CBr | C=CCC(O)CBr | -77.6 |
| trifluoromethyl | C=CCC(=O)CC(F)(F)F | C=CCC(O)CC(F)(F)F | -75.8 |
| methylsulfonyl | C=CCC(=O)CS(C)(=O)=O | C=CCC(O)CS(C)(=O)=O | -73.7 |
| ethynyl | C#CCC(=O)CC=C | C#CCC(O)CC=C | -73.4 |
| mercapto | C=CCC(=O)CS | C=CCC(O)CS | -71.0 |
| vinyl | C=CCC(=O)CC=C | C=CCC(O)CC=C | -68.7 |
| amino | C=CCC(=O)CN | C=CCC(O)CN | -68.4 |
| acetamido | C=CCC(=O)CNC(C)=O | C=CCC(O)CNC(C)=O | -68.4 |
| methylthio | C=CCC(=O)CSC | C=CCC(O)CSC | -66.8 |
| H | C=CCC(C)=O | C=CCC(C)O | -65.6 |
| cyclopropyl | C=CCC(=O)CC1CC1 | C=CCC(O)CC1CC1 | -65.2 |
| hydroxy | C=CCC(=O)CO | C=CCC(O)CO | -65.0 |
| ethyl | C=CCC(=O)CCC | C=CCC(O)CCC | -63.8 |
| tert-butyl | C=CCC(=O)CC(C)(C)C | C=CCC(O)CC(C)(C)C | -60.9 |
| aminomethyl | C=CCC(=O)CCN | C=CCC(O)CCN | -60.7 |
| dimethylphosphino | C=CCC(=O)CP(C)C | C=CCC(O)CP(C)C | -57.5 |
| isopropyl | C=CCC(=O)CC(C)C | C=CCC(O)CC(C)C | -57.4 |
| hydroxymethyl | C=CCC(=O)CCO | C=CCC(O)CCO | -54.9 |